**Conformers, computed (isolated molecules, atoms numbered as in the SMILES, hydrogens last, ±0.4 kJ/mol)**

**C[C@@H](c1nnno1)N1[C@H](Cl)C[C@@H](C#N)[C@H]1[N+](=O)[O-]**

conformer	shape	ΔE (kJ/mol)
1	C1-C2-C3-N4 172°; C1-C2-N8-C9 -43°; C12-C15-N16-O17 78°	0.0
2	C1-C2-C3-N4 15°; C1-C2-N8-C9 153°; C12-C15-N16-O17 -99°	1.9
3	C1-C2-C3-N4 -155°; C1-C2-N8-C9 158°; C12-C15-N16-O17 -102°	2.5
4	C1-C2-C3-N4 95°; C1-C2-N8-C9 -164°; C12-C15-N16-O17 71°	4.8

**C[C@@H](c1nnno1)N1[C@H](Cl)C[C@H](C#N)[C@@H]1[N+](=O)[O-]**

conformer	shape	ΔE (kJ/mol)
1	C1-C2-C3-N4 121°; C1-C2-N8-C9 158°; C12-C15-N16-O17 -68°	0.0
2	C1-C2-C3-N4 122°; C1-C2-N8-C9 163°; C12-C15-N16-O17 79°	14.5
3	C1-C2-C3-N4 19°; C1-C2-N8-C9 -68°; C12-C15-N16-O17 138°	26.1

**C[C@@H](c1nnno1)N1[C@H](Cl)C[C@H](C#N)[C@H]1[N+](=O)[O-]**

conformer	shape	ΔE (kJ/mol)
1	C1-C2-C3-N4 -153°; C1-C2-N8-C9 157°; C12-C15-N16-O17 90°	0.0
2	C1-C2-C3-N4 143°; C1-C2-N8-C9 155°; C12-C15-N16-O17 15°	1.9
3	C1-C2-C3-N4 179°; C1-C2-N8-C9 -46°; C12-C15-N16-O17 15°	3.3
4	C1-C2-C3-N4 96°; C1-C2-N8-C9 -166°; C12-C15-N16-O17 70°	6.0

**CC(C)(C)c1ccc([N+](=O)[O-])cn1**

conformer	shape	ΔE (kJ/mol)
1	C1-C2-C5-C6 121°; C7-C8-N9-O10 0°	0.0
2	C1-C2-C5-C6 60°; C7-C8-N9-O10 -180°	3.6